## Computed electron affinities of radicals (gas phase, 298.15 K, ±0.5 kcal/mol)

| radical | anion | electron affinity (kcal/mol) |
| --- | --- | --- |
| [CH2]C(=O)CC=CC#N | [CH2-]C(=O)CC=CC#N | 54.1 |
| CC(=O)[CH]C=CC#N | CC(=O)[CH-]C=CC#N | 60.1 |